Isomers (calculated, isolated molecules, 298.15 K, machine-learned potential, ±0.8 kJ/mol):

**C7H10O3**

{"isomer": "CC(=O)C[C@H](O)/C=C/C=O", "enthalpy_above_the_lowest_of_these_kj_per_mol": 0.0}
{"isomer": "CC(=O)C[C@H](O)/C=C\\C=O", "enthalpy_above_the_lowest_of_these_kj_per_mol": 7.9}

**C5H13NOSSi**

{"isomer": "C[Si](C)(C)C/C(S)=N\\O", "enthalpy_above_the_lowest_of_these_kj_per_mol": 7.2}
{"isomer": "C[Si](C)(C)C/C(S)=N/O", "enthalpy_above_the_lowest_of_these_kj_per_mol": 0.0}

**C12H11F3**

{"isomer": "C/C=C\\C=C/c1ccc(C(F)(F)F)cc1", "enthalpy_above_the_lowest_of_these_kj_per_mol": 15.4}
{"isomer": "C/C=C\\C=C\\c1ccc(C(F)(F)F)cc1", "enthalpy_above_the_lowest_of_these_kj_per_mol": 5.0}
{"isomer": "C/C=C/C=C/c1ccc(C(F)(F)F)cc1", "enthalpy_above_the_lowest_of_these_kj_per_mol": 0.0}
{"isomer": "C/C=C/C=C\\c1ccc(C(F)(F)F)cc1", "enthalpy_above_the_lowest_of_these_kj_per_mol": 9.7}

**C4H10ClNOS**

{"isomer": "C[S@](=O)[C@H](CN)CCl", "enthalpy_above_the_lowest_of_these_kj_per_mol": 1.2}
{"isomer": "C[S@](=O)[C@@H](CN)CCl", "enthalpy_above_the_lowest_of_these_kj_per_mol": 0.0}